# Conformers, computed (gas phase, atoms numbered as in the SMILES, hydrogens last, machine-learned potential, ±0.1 kcal/mol)

## C=C[C@H]1CC[C@H](C(F)F)NC1

conformer,shape,relative energy (kcal/mol)
1,C1-C2-C3-C4 120°; C5-C6-C7-F8 -61°; C2 on C3 equatorial; C7 on C6 equatorial,0.00
2,C1-C2-C3-C4 -3°; C5-C6-C7-F8 58°; C2 on C3 equatorial; C7 on C6 equatorial,0.37
3,C1-C2-C3-C4 121°; C5-C6-C7-F8 -69°; C2 on C3 equatorial; C7 on C6 equatorial,1.92
4,C1-C2-C3-C4 -2°; C5-C6-C7-F8 172°; C2 on C3 equatorial; C7 on C6 equatorial,2.28
5,C1-C2-C3-C4 111°; C5-C6-C7-F8 -179°; C2 on C3 axial; C7 on C6 axial,2.78

## C=C[C@H]1CC[C@@H](C(F)F)NC1

conformer,shape,relative energy (kcal/mol)
1,C1-C2-C3-C4 119°; C5-C6-C7-F8 -63°; C2 on C3 equatorial; C7 on C6 axial,0.00
2,C1-C2-C3-C4 -3°; C5-C6-C7-F8 -64°; C2 on C3 equatorial; C7 on C6 axial,0.22
3,C1-C2-C3-C4 119°; C5-C6-C7-F8 57°; C2 on C3 equatorial; C7 on C6 axial,1.65
4,C1-C2-C3-C4 -3°; C5-C6-C7-F8 57°; C2 on C3 equatorial; C7 on C6 axial,2.07
5,C1-C2-C3-C4 115°; C5-C6-C7-F8 -64°,3.33

## Cc1ccc(CSCc2ccccc2)cc1

conformer,shape,relative energy (kcal/mol)
1,C4-C5-C6-S7 57°; C5-C6-S7-C8 62°; C6-S7-C8-C9 62°; S7-C8-C9-C10 -123°,0.00
2,C4-C5-C6-S7 126°; C5-C6-S7-C8 -56°; C6-S7-C8-C9 83°; S7-C8-C9-C10 56°,0.99
3,C4-C5-C6-S7 -113°; C5-C6-S7-C8 61°; C6-S7-C8-C9 -176°; S7-C8-C9-C10 -91°,1.77
4,C4-C5-C6-S7 -92°; C5-C6-S7-C8 -180°; C6-S7-C8-C9 -62°; S7-C8-C9-C10 -69°,1.83
5,C4-C5-C6-S7 113°; C5-C6-S7-C8 -61°; C6-S7-C8-C9 180°; S7-C8-C9-C10 90°,1.84

## NN[C@]1(C=O)CCS[C@@H](Oc2nsc(Br)n2)S1

conformer,shape,relative energy (kcal/mol)
1,H18-N1-N2-C3 -87°; N1-N2-C3-C4 -174°; N2-C3-C4-O5 -122°; S8-C9-O10-C11 -80°; C9-O10-C11-N12 -8°; N2 on C3 equatorial; C4 on C3 axial; O10 on C9 axial,0.00
2,H18-N1-N2-C3 -88°; N1-N2-C3-C4 62°; N2-C3-C4-O5 12°; S8-C9-O10-C11 -158°; C9-O10-C11-N12 12°; N2 on C3 equatorial; C4 on C3 axial; O10 on C9 axial,0.80
3,H18-N1-N2-C3 -32°; N1-N2-C3-C4 -67°; N2-C3-C4-O5 98°; S8-C9-O10-C11 -162°; C9-O10-C11-N12 10°; N2 on C3 equatorial; C4 on C3 axial; O10 on C9 axial,1.61
4,H18-N1-N2-C3 87°; N1-N2-C3-C4 -178°; N2-C3-C4-O5 -109°; S8-C9-O10-C11 -68°; C9-O10-C11-N12 157°; N2 on C3 equatorial; C4 on C3 axial; O10 on C9 axial,2.34
5,H18-N1-N2-C3 -92°; N1-N2-C3-C4 178°; N2-C3-C4-O5 -105°; S8-C9-O10-C11 -66°; C9-O10-C11-N12 155°; N2 on C3 equatorial; C4 on C3 axial; O10 on C9 axial,3.35

## O=C(O)c1cccc(NO)c1

conformer,shape,relative energy (kcal/mol)
1,O1-C2-O3-H12 0°; O1-C2-C4-C5 -179°; C7-C8-N9-O10 27°; C8-N9-O10-H17 -123°,0.00
2,O1-C2-O3-H12 0°; O1-C2-C4-C5 1°; C7-C8-N9-O10 27°; C8-N9-O10-H17 -123°,0.19
3,O1-C2-O3-H12 0°; O1-C2-C4-C5 -180°; C7-C8-N9-O10 158°; C8-N9-O10-H17 121°,0.27
4,O1-C2-O3-H12 0°; O1-C2-C4-C5 -1°; C7-C8-N9-O10 -159°; C8-N9-O10-H17 -122°,0.30
5,O1-C2-O3-H12 0°; O1-C2-C4-C5 -177°; C7-C8-N9-O10 159°; C8-N9-O10-H17 -53°,2.88

## CC(=O)CCC(=O)OOC(C)=O

conformer,shape,relative energy (kcal/mol)
1,C1-C2-C4-C5 170°; C2-C4-C5-C6 -66°; C4-C5-C6-O7 -21°; C5-C6-O8-O9 177°; C6-O8-O9-C10 -78°,0.00
2,C1-C2-C4-C5 -151°; C2-C4-C5-C6 70°; C4-C5-C6-O7 -5°; C5-C6-O8-O9 -179°; C6-O8-O9-C10 -80°,1.04
3,C1-C2-C4-C5 178°; C2-C4-C5-C6 -179°; C4-C5-C6-O7 3°; C5-C6-O8-O9 -179°; C6-O8-O9-C10 78°,1.10
4,C1-C2-C4-C5 -176°; C2-C4-C5-C6 -176°; C4-C5-C6-O7 17°; C5-C6-O8-O9 -178°; C6-O8-O9-C10 78°,1.10
5,C1-C2-C4-C5 152°; C2-C4-C5-C6 -83°; C4-C5-C6-O7 -91°; C5-C6-O8-O9 -172°; C6-O8-O9-C10 77°,1.13